Enthalpies of isomers of C12H10O2S, computed (gas phase, 298.15 K, machine-learned potential, ±0.2 kcal/mol):

{"isomer": "O=C[C@H](/C=C/c1ccco1)c1cccs1", "enthalpy_above_the_lowest_of_these_kcal_per_mol": 0.0}
{"isomer": "O=C[C@H](/C=C\\c1ccco1)c1cccs1", "enthalpy_above_the_lowest_of_these_kcal_per_mol": 0.7}